# Conformers of CC(=O)c1nc(C#C[C@H]2CC[C@@H]3CCSC[C@@H]3C2)ns1 (computed, gas phase, atoms numbered as in the SMILES, hydrogens last, ±0.4 kJ/mol)

conformer: shape; energy above the lowest (kJ/mol)
1: C1-C2-C4-N5 -1°; 0.00
2: C1-C2-C4-N5 0°; 0.02
3: C1-C2-C4-N5 0°; 3.27
4: C1-C2-C4-N5 0°; 5.23
5: C1-C2-C4-N5 1°; 5.39